## Binding of pairs of molecules (computed, gas phase, best geometry found, against the relaxed molecules far apart, machine-learned potential, ±0.4 kJ/mol)

| pair | binding energy (kJ/mol) | closest contact |
| --- | --- | --- |
| CC[C@@H](Cl)CF with OC=O | 25 | F···H 1.84 Å |
| OC=O with ClCl | 16 | H···Cl 2.57 Å |
| CCCC(C)C with S | 7 | H···H 2.37 Å |
| N#CC1C=C1 with CS | 19 | N···H 2.78 Å |
| O=NCCCl with CNC(C)=O | 29 | H···O 2.48 Å |
| OC/C=N/CO with C#C | 22 | H···C 2.51 Å |
| C#CCB(O)O with CSC | 23 | H···S 2.32 Å |
| O=CC=C=CF with c1ccncc1 | 19 | O···H 2.42 Å |
| N#C[C@@H](O)CO with CN | 37 | H···N 1.81 Å |
| S[C@@H]1C=CCC1 with NC=O | 28 | H···O 2.23 Å |
| C=CC[C@@H](N)[SiH3] with O=c1cccc[nH]1 | 49 | N···H 1.92 Å |
| C#CC(C)=O with C=O | 20 | O···H 2.37 Å |